## Acidities (calculated, isolated molecules, 298.15 K, ±0.02 eV)

### CSCNC[N+](=O)[O-]

ion formed,atom,deprotonation enthalpy (eV)
CSCN[CH-][N+](=O)[O-],C,15.228

### COCCOP(=O)(O)OP(=O)(O)O

ion formed,atom,deprotonation enthalpy (eV)
COCCOP(=O)(O)OP(=O)([O-])O,O,13.409
COCCOP(=O)([O-])OP(=O)(O)O,O,13.588

### NC(=O)c1ccc(S)o1

ion formed,atom,deprotonation enthalpy (eV)
NC(=O)c1ccc([S-])o1,S,14.042
[NH-]C(=O)c1ccc(S)o1,N,15.287

### CC1CCC(F)C1=O

ion formed,atom,deprotonation enthalpy (eV)
C[C-]1CCC(F)C1=O,C,15.468
CC1CC[C-](F)C1=O,C,15.695

### CS(=O)(=O)C1CC1OC(F)(F)F

ion formed,atom,deprotonation enthalpy (eV)
CS(=O)(=O)[C-]1CC1OC(F)(F)F,C,15.539
[CH2-]S(=O)(=O)C1CC1OC(F)(F)F,C,15.585

### CN(C)c1cccc(S(C)(=O)=O)n1

ion formed,atom,deprotonation enthalpy (eV)
[CH2-]S(=O)(=O)c1cccc(N(C)C)n1,C,15.872